## Computed electron affinities of radicals (isolated molecules, 298.15 K, from a machine-learned potential, ±1.8 kJ/mol)

radical: anion; electron affinity (kJ/mol)
COC(=N)CC[O]: COC(=N)CC[O-]; 231